Binding of pairs of molecules (computed, gas phase, best geometry found, against the relaxed molecules far apart, from a machine-learned potential, ±0.004 eV)

pair                         energy gained on contact (eV)  closest contact
C=C=CP(C)C with methane (C)  0.074                          H···H 2.69 Å